Relaxed molecules: calculated positions (nm); atoms in the order of the SMILES, hydrogens last

## C#CC1C=C1

Bonds of each atom but hydrogen, with their lengths:
C1: C2 0.1207, H6 0.1060
C2: C1 0.1207, C3 0.1448
C3: C2 0.1448, C4 0.1508, C5 0.1510, H7 0.1085
C4: C3 0.1508, C5 0.1290, H8 0.1073
C5: C3 0.1510, C4 0.1290, H9 0.1073

Positions:
C1 -0.1613 0.1392 -0.0824
C2 -0.0739 0.0838 -0.0203
C3 0.0310 0.0176 0.0545
C4 0.0409 -0.1329 0.0540
C5 0.1299 -0.0717 -0.0165
H6 -0.2381 0.1875 -0.1373
H7 0.0635 0.0719 0.1426
H8 -0.0053 -0.2231 0.0894
H9 0.2134 -0.0723 -0.0839

## CO[P@@](=O)(O)OCc1ccco1

Bonds of each atom but hydrogen, with their lengths:
C1: O2 0.1435, H13 0.1089, H14 0.1087, H15 0.1085
O2: C1 0.1435, P3 0.1569
P3: O2 0.1569, O4 0.1459, O5 0.1576, O6 0.1579
O4: P3 0.1459
O5: P3 0.1576, H16 0.0961
O6: P3 0.1579, C7 0.1444
C7: O6 0.1444, C8 0.1477, H17 0.1086, H18 0.1088
C8: C7 0.1477, C9 0.1358, O12 0.1365
C9: C8 0.1358, C10 0.1431, H19 0.1075
C10: C9 0.1431, C11 0.1356, H20 0.1075
C11: C10 0.1356, O12 0.1358, H21 0.1074
O12: C8 0.1365, C11 0.1358

Positions:
C1 -0.1622 0.1362 -0.0539
O2 -0.1247 0.2048 0.0664
P3 0.0121 0.1664 0.1330
O4 0.1333 0.1883 0.0547
O5 0.0026 0.2492 0.2668
O6 -0.0092 0.0170 0.1796
C7 0.0851 -0.0841 0.1378
C8 0.0596 -0.1287 -0.0007
C9 0.1159 -0.0954 -0.1197
C10 0.0427 -0.1666 -0.2199
C11 -0.0524 -0.2371 -0.1537
O12 -0.0439 -0.2156 -0.0199
H13 -0.1772 0.0303 -0.0335
H14 -0.0856 0.1488 -0.1300
H15 -0.2553 0.1812 -0.0866
H16 0.0746 0.3126 0.2715
H17 0.0716 -0.1658 0.2080
H18 0.1863 -0.0449 0.1449
H19 0.1971 -0.0262 -0.1328
H20 0.0589 -0.1657 -0.3262
H21 -0.1294 -0.3049 -0.1856

## C#C/C(O)=C/C(=O)Cc1ccncc1

Bonds of each atom but hydrogen, with their lengths:
C1: C2 0.1205, H15 0.1062
C2: C1 0.1205, C3 0.1431
C3: C2 0.1431, O4 0.1326, C5 0.1362
O4: C3 0.1326, H16 0.0992
C5: C3 0.1362, C6 0.1445, H17 0.1077
C6: C5 0.1445, O7 0.1236, C8 0.1514
O7: C6 0.1236
C8: C6 0.1514, C9 0.1507, H18 0.1088, H19 0.1090
C9: C8 0.1507, C10 0.1393, C14 0.1390
C10: C9 0.1393, C11 0.1388, H20 0.1082
C11: C10 0.1388, N12 0.1337, H21 0.1082
N12: C11 0.1337, C13 0.1334
C13: N12 0.1334, C14 0.1391, H22 0.1083
C14: C9 0.1390, C13 0.1391, H23 0.1081

Positions:
C1 -0.1874 -0.1082 -0.4277
C2 -0.1259 -0.1394 -0.3289
C3 -0.0522 -0.1744 -0.2113
O4 -0.0623 -0.3015 -0.1749
C5 0.0219 -0.0824 -0.1435
C6 0.0947 -0.1210 -0.0248
O7 0.0929 -0.2367 0.0187
C8 0.1713 -0.0135 0.0494
C9 0.0746 0.0751 0.1237
C10 -0.0006 0.0245 0.2295
C11 -0.0909 0.1079 0.2939
N12 -0.1110 0.2358 0.2606
C13 -0.0385 0.2834 0.1593
C14 0.0544 0.2080 0.0884
H15 -0.2418 -0.0811 -0.5148
H16 -0.0067 -0.3100 -0.0932
H17 0.0246 0.0194 -0.1787
H18 0.2391 -0.0631 0.1185
H19 0.2291 0.0458 -0.0215
H20 0.0105 -0.0785 0.2607
H21 -0.1503 0.0703 0.3762
H22 -0.0555 0.3871 0.1333
H23 0.1100 0.2528 0.0072

## O=C(O)C1C=CC=CC=C1

Bonds of each atom but hydrogen, with their lengths:
O1: C2 0.1201
C2: O1 0.1201, O3 0.1349, C4 0.1506
O3: C2 0.1349, H11 0.0965
C4: C2 0.1506, C5 0.1497, C10 0.1507, H12 0.1096
C5: C4 0.1497, C6 0.1345, H13 0.1081
C6: C5 0.1345, C7 0.1446, H14 0.1083
C7: C6 0.1446, C8 0.1359, H15 0.1082
C8: C7 0.1359, C9 0.1446, H16 0.1083
C9: C8 0.1446, C10 0.1344, H17 0.1083
C10: C4 0.1507, C9 0.1344, H18 0.1082

Positions:
O1 0.1420 -0.1800 0.2147
C2 0.1596 -0.1207 0.1117
O3 0.2815 -0.1074 0.0555
C4 0.0539 -0.0528 0.0286
C5 -0.0832 -0.0690 0.0864
C6 -0.1919 -0.0379 0.0135
C7 -0.1887 0.0254 -0.1165
C8 -0.0968 0.1166 -0.1577
C9 0.0135 0.1665 -0.0786
C10 0.0812 0.0945 0.0125
H11 0.3433 -0.1532 0.1138
H12 0.0568 -0.0979 -0.0712
H13 -0.0918 -0.1086 0.1866
H14 -0.2897 -0.0600 0.0544
H15 -0.2735 0.0078 -0.1813
H16 -0.1146 0.1656 -0.2526
H17 0.0415 0.2700 -0.0938
H18 0.1569 0.1411 0.0742

## CC(C)C[C@@H](N)C=O

Bonds of each atom but hydrogen, with their lengths:
C1: C2 0.1522, H9 0.1089, H10 0.1093, H11 0.1089
C2: C1 0.1522, C3 0.1522, C4 0.1528, H12 0.1091
C3: C2 0.1522, H13 0.1091, H14 0.1090, H15 0.1092
C4: C2 0.1528, C5 0.1529, H16 0.1095, H17 0.1096
C5: C4 0.1529, N6 0.1448, C7 0.1514, H18 0.1097
N6: C5 0.1448, H19 0.1014, H20 0.1013
C7: C5 0.1514, O8 0.1207, H21 0.1108
O8: C7 0.1207

Positions:
C1 0.1252 -0.1089 0.1092
C2 -0.0212 -0.0771 0.0822
C3 -0.1000 -0.0728 0.2124
C4 -0.0378 0.0554 0.0080
C5 0.0328 0.0619 -0.1275
N6 -0.0132 -0.0436 -0.2154
C7 0.0168 0.2017 -0.1833
O8 -0.0345 0.2269 -0.2896
H9 0.1812 -0.1232 0.0169
H10 0.1724 -0.0282 0.1659
H11 0.1344 -0.2003 0.1677
H12 -0.0620 -0.1560 0.0188
H13 -0.2054 -0.0511 0.1944
H14 -0.0937 -0.1680 0.2651
H15 -0.0609 0.0047 0.2786
H16 -0.0009 0.1368 0.0712
H17 -0.1445 0.0744 -0.0080
H18 0.1404 0.0490 -0.1107
H19 -0.1130 -0.0331 -0.2300
H20 0.0283 -0.0318 -0.3070
H21 0.0555 0.2830 -0.1188

## C#CC/C(=C/CCO)C1CC1

Bonds of each atom but hydrogen, with their lengths:
C1: C2 0.1205, H12 0.1061
C2: C1 0.1205, C3 0.1465
C3: C2 0.1465, C4 0.1514, H13 0.1092, H14 0.1090
C4: C3 0.1514, C5 0.1339, C9 0.1489
C5: C4 0.1339, C6 0.1496, H15 0.1088
C6: C5 0.1496, C7 0.1524, H16 0.1094, H17 0.1089
C7: C6 0.1524, O8 0.1418, H18 0.1088, H19 0.1096
O8: C7 0.1418, H20 0.0961
C9: C4 0.1489, C10 0.1501, C11 0.1507, H21 0.1083
C10: C9 0.1501, C11 0.1503, H22 0.1079, H23 0.1080
C11: C9 0.1507, C10 0.1503, H24 0.1079, H25 0.1081

Positions:
C1 -0.0663 0.3490 0.2112
C2 -0.0307 0.2898 0.1125
C3 0.0122 0.2157 -0.0064
C4 0.0141 0.0662 0.0173
C5 0.1292 -0.0013 0.0056
C6 0.1520 -0.1474 0.0282
C7 0.1962 -0.2166 -0.1002
O8 0.0984 -0.2082 -0.2025
C9 -0.1166 0.0082 0.0590
C10 -0.1733 -0.1180 0.0007
C11 -0.2337 0.0147 -0.0357
H12 -0.0972 0.4017 0.2980
H13 -0.0568 0.2390 -0.0878
H14 0.1112 0.2501 -0.0365
H15 0.2174 0.0553 -0.0236
H16 0.2313 -0.1601 0.1025
H17 0.0624 -0.1954 0.0672
H18 0.2120 -0.3228 -0.0826
H19 0.2911 -0.1738 -0.1345
H20 0.0789 -0.1150 -0.2155
H21 -0.1417 0.0281 0.1625
H22 -0.1161 -0.1690 -0.0753
H23 -0.2292 -0.1826 0.0668
H24 -0.3304 0.0406 0.0046
H25 -0.2146 0.0512 -0.1356

## CC(C)[C@@H](O)[C@H](O)Cc1ccc(Cl)cc1

Bonds of each atom but hydrogen, with their lengths:
C1: C2 0.1525, H16 0.1089, H17 0.1092, H18 0.1090
C2: C1 0.1525, C3 0.1526, C4 0.1529, H19 0.1091
C3: C2 0.1526, H20 0.1089, H21 0.1092, H22 0.1092
C4: C2 0.1529, O5 0.1429, C6 0.1523, H23 0.1098
O5: C4 0.1429, H24 0.0958
C6: C4 0.1523, O7 0.1416, C8 0.1534, H25 0.1090
O7: C6 0.1416, H26 0.0963
C8: C6 0.1534, C9 0.1503, H27 0.1090, H28 0.1089
C9: C8 0.1503, C10 0.1395, C15 0.1394
C10: C9 0.1395, C11 0.1391, H29 0.1082
C11: C10 0.1391, C12 0.1388, H30 0.1080
C12: C11 0.1388, Cl13 0.1734, C14 0.1388
Cl13: C12 0.1734
C14: C12 0.1388, C15 0.1391, H31 0.1080
C15: C9 0.1394, C14 0.1391, H32 0.1082

Positions:
C1 0.2627 -0.0995 -0.0650
C2 0.1624 -0.1850 0.0118
C3 0.1217 -0.3052 -0.0729
C4 0.0393 -0.1033 0.0513
O5 -0.0522 -0.1800 0.1298
C6 0.0710 0.0183 0.1373
O7 0.1356 -0.0210 0.2570
C8 -0.0539 0.1015 0.1689
C9 -0.1199 0.1560 0.0454
C10 -0.0650 0.2650 -0.0222
C11 -0.1224 0.3136 -0.1392
C12 -0.2364 0.2520 -0.1889
Cl13 -0.3090 0.3120 -0.3345
C14 -0.2935 0.1436 -0.1237
C15 -0.2345 0.0963 -0.0070
H16 0.3074 -0.0228 -0.0020
H17 0.2149 -0.0506 -0.1502
H18 0.3434 -0.1617 -0.1036
H19 0.2092 -0.2202 0.1038
H20 0.2097 -0.3614 -0.1038
H21 0.0694 -0.2729 -0.1631
H22 0.0574 -0.3752 -0.0192
H23 -0.0103 -0.0690 -0.0404
H24 -0.0668 -0.2640 0.0861
H25 0.1418 0.0816 0.0839
H26 0.0817 -0.0912 0.2949
H27 -0.0223 0.1829 0.2342
H28 -0.1239 0.0393 0.2245
H29 0.0234 0.3133 0.0172
H30 -0.0799 0.3982 -0.1911
H31 -0.3826 0.0976 -0.1637
H32 -0.2780 0.0114 0.0440

## C=CCBCCOC

Bonds of each atom but hydrogen, with their lengths:
C1: C2 0.1332, H9 0.1080, H10 0.1083
C2: C1 0.1332, C3 0.1495, H11 0.1085
C3: C2 0.1495, B4 0.1562, H12 0.1092, H13 0.1103
B4: C3 0.1562, C5 0.1566, H14 0.1198
C5: B4 0.1566, C6 0.1511, H15 0.1098, H16 0.1094
C6: C5 0.1511, O7 0.1415, H17 0.1097, H18 0.1098
O7: C6 0.1415, C8 0.1406
C8: O7 0.1406, H19 0.1086, H20 0.1095, H21 0.1095

Positions:
C1 -0.2450 0.1707 -0.1951
C2 -0.2002 0.1752 -0.0697
C3 -0.0818 0.0995 -0.0188
B4 -0.1094 0.0065 0.1036
C5 -0.0297 -0.1247 0.1343
C6 0.0942 -0.1498 0.0515
O7 0.1838 -0.0426 0.0739
C8 0.3005 -0.0555 -0.0035
H9 -0.3325 0.2261 -0.2256
H10 -0.1949 0.1112 -0.2704
H11 -0.2536 0.2356 0.0029
H12 -0.0289 0.0497 -0.1003
H13 -0.0085 0.1699 0.0240
H14 -0.1961 0.0379 0.1801
H15 -0.1008 -0.2071 0.1196
H16 -0.0047 -0.1289 0.2407
H17 0.1428 -0.2443 0.0787
H18 0.0695 -0.1553 -0.0553
H19 0.3647 0.0290 0.0198
H20 0.3536 -0.1484 0.0199
H21 0.2773 -0.0547 -0.1105